## Bond strengths, calculated (gas phase, 298.15 K, from a machine-learned potential, ±1.9 kJ/mol)

### ON=CCC1CCC1

bond,radicals formed,bond dissociation enthalpy (kJ/mol)
N-O,[OH] (hydroxyl radical) + [N]=CCC1CCC1,257.5
C-C,[CH2]C=NO + [CH]1CCC1,318.7
O-H,[O]N=CCC1CCC1 + [H] (hydrogen atom),352.5
C-H,ON=C[CH]C1CCC1 + [H] (hydrogen atom),354.7
C-C,[CH]=NO + [CH2]C1CCC1,402.9
C-H,ON=CC[C]1CCC1 + [H] (hydrogen atom),414.6
C-H,ON=CCC1C[CH]C1 + [H] (hydrogen atom),418.3
C-H,ON=CCC1[CH]CC1 + [H] (hydrogen atom),421.2
C-H,ON=[C]CC1CCC1 + [H] (hydrogen atom),434.0

### ON=CCC1CO1

bond,radicals formed,bond dissociation enthalpy (kJ/mol)
N-O,[OH] (hydroxyl radical) + [N]=CCC1CO1,258.6
C-C,[CH2]C=NO + [CH]1CO1,340.6
O-H,[O]N=CCC1CO1 + [H] (hydrogen atom),353.0
C-H,ON=C[CH]C1CO1 + [H] (hydrogen atom),354.9
C-C,[CH]=NO + [CH2]C1CO1,395.4
C-H,ON=CC[C]1CO1 + [H] (hydrogen atom),430.1
C-H,ON=CCC1[CH]O1 + [H] (hydrogen atom),434.6
C-H,ON=[C]CC1CO1 + [H] (hydrogen atom),437.1

### ON=CCS

bond,radicals formed,bond dissociation enthalpy (kJ/mol)
C-S,[CH2]C=NO + [SH] (sulfanyl radical),251.1
N-O,[OH] (hydroxyl radical) + [N]=CCS,260.5
C-H,ON=C[CH]S + [H] (hydrogen atom),347.2
O-H,[O]N=CCS + [H] (hydrogen atom),355.1
S-H,ON=CC[S] + [H] (hydrogen atom),367.7
C-C,[CH]=NO + [CH2]S,379.0
C-H,ON=[C]CS + [H] (hydrogen atom),443.6

### ON=CC[SiH3]

bond,radicals formed,bond dissociation enthalpy (kJ/mol)
N-O,[OH] (hydroxyl radical) + [N]=CC[SiH3],261.9
C-Si,[CH2]C=NO + [SiH3],306.0
O-H,[O]N=CC[SiH3] + [H] (hydrogen atom),355.6
C-H,ON=C[CH][SiH3] + [H] (hydrogen atom),360.7
Si-H,ON=CC[SiH2] + [H] (hydrogen atom),385.9
C-C,[CH]=NO + [CH2][SiH3],401.3
C-H,ON=[C]C[SiH3] + [H] (hydrogen atom),434.1

### ON=CCc1ccco1

bond,radicals formed,bond dissociation enthalpy (kJ/mol)
N-O,[OH] (hydroxyl radical) + [N]=CCc1ccco1,258.9
C-H,ON=C[CH]c1ccco1 + [H] (hydrogen atom),317.7
C-C,[CH]=NO + [CH2]c1ccco1,339.9
O-H,[O]N=CCc1ccco1 + [H] (hydrogen atom),354.0
C-C,[CH2]C=NO + [c]1ccco1,406.1
C-H,ON=[C]Cc1ccco1 + [H] (hydrogen atom),441.8
C-H,ON=CCc1c[c]co1 + [H] (hydrogen atom),501.8
C-H,ON=CCc1cc[c]o1 + [H] (hydrogen atom),501.8
C-H,ON=CCc1[c]cco1 + [H] (hydrogen atom),502.4

### ON=CCc1cccs1

bond,radicals formed,bond dissociation enthalpy (kJ/mol)
N-O,[OH] (hydroxyl radical) + [N]=CCc1cccs1,259.4
C-H,ON=C[CH]c1cccs1 + [H] (hydrogen atom),319.2
C-C,[CH]=NO + [CH2]c1cccs1,342.2
O-H,[O]N=CCc1cccs1 + [H] (hydrogen atom),353.5
C-C,[CH2]C=NO + [c]1cccs1,388.8
C-H,ON=[C]Cc1cccs1 + [H] (hydrogen atom),441.0
C-H,ON=CCc1c[c]cs1 + [H] (hydrogen atom),482.9
C-H,ON=CCc1[c]ccs1 + [H] (hydrogen atom),483.1
C-H,ON=CCc1cc[c]s1 + [H] (hydrogen atom),492.1